Reaction enthalpies from bond strengths, computed (isolated molecules, 298.15 K, bond dissociation enthalpies in kcal/mol, machine-learned potential, ±0.6 kcal/mol):

O=[N+]([O-])c1ccc(-c2ccon2)cc1 + C (methane) -> Cc1cc(-c2ccc([N+](=O)[O-])cc2)no1 + [H][H] (hydrogen)
Broken: C-H in O=[N+]([O-])c1ccc(-c2ccon2)cc1 119.2, C-H in C (methane) 104.7
Formed: C-C in Cc1cc(-c2ccc([N+](=O)[O-])cc2)no1 113.5, H-H in [H][H] (hydrogen) 104.1
ΔH = 223.9 - 217.6 = 6.3 kcal/mol